Distorted molecules, calculated positions (Å) and forces (eV/Å, ±0.009). Atoms in the order of the SMILES, hydrogens last

CO[C@@H](CO)CB(O)O

Energy above the relaxed shape: 0.436 eV

20
positions, forces
C 2.307 1.184 0.186 2.359 -0.889 2.314
O 1.798 -0.076 -0.101 1.092 -0.364 -0.324
C 0.439 -0.080 -0.366 -1.165 0.242 1.946
C 0.166 -1.303 -1.148 -2.437 -0.905 0.125
O 0.864 -1.355 -2.323 1.371 0.222 -1.320
C -0.358 -0.046 0.958 -0.549 -1.905 0.504
B -1.928 0.106 0.844 -0.167 0.633 -0.512
O -2.753 -0.403 1.839 2.703 0.021 -0.578
O -2.396 0.839 -0.261 1.205 -0.938 1.148
H 3.425 1.058 0.328 -1.230 0.093 -0.196
H 1.940 1.568 1.152 -0.107 0.033 -0.386
H 2.178 1.881 -0.577 -0.575 1.193 -1.418
H 0.163 0.805 -0.896 -0.153 0.638 -0.839
H -0.934 -1.334 -1.423 1.155 0.046 0.382
H 0.375 -2.196 -0.553 -0.030 0.040 0.322
H 1.783 -1.146 -2.098 -0.348 -0.116 -0.175
H -0.018 0.763 1.586 0.229 0.371 0.171
H -0.177 -0.994 1.569 0.040 1.101 -0.802
H -3.641 -0.253 1.651 -2.295 0.322 -0.248
H -3.332 0.907 -0.305 -1.097 0.164 -0.117

O=CC[C@@H](CC(=O)O)c1ccc([N+](=O)[O-])cc1

Energy above the relaxed shape: 1.098 eV

28
positions, forces
O -0.066 3.248 -2.607 0.022 -0.003 -0.029
C 0.767 2.392 -2.784 -0.061 0.041 0.034
C 0.930 1.170 -1.922 0.042 -0.277 0.301
C -0.089 1.059 -0.792 0.240 -0.006 1.724
C -1.481 0.757 -1.345 0.142 -0.173 0.235
C -2.551 0.890 -0.297 0.013 0.001 -0.033
O -2.437 1.470 0.751 -0.014 -0.015 0.014
O -3.697 0.295 -0.681 -0.007 0.008 0.017
C 0.346 0.059 0.382 -1.155 -3.458 -14.102
C 0.441 0.350 1.571 0.535 2.885 8.885
C 0.828 -0.596 2.510 0.423 -1.159 0.812
C 1.101 -1.884 2.078 -0.076 0.729 0.740
N 1.514 -2.892 3.062 -0.019 0.067 0.073
O 1.608 -2.539 4.228 0.012 -0.034 -0.003
O 1.737 -4.023 2.654 0.002 0.000 -0.020
C 0.996 -2.254 0.746 -0.190 0.060 -1.172
C 0.610 -1.292 -0.176 0.148 0.839 2.470
H 1.485 2.477 -3.618 0.002 -0.012 0.010
H 0.904 0.297 -2.583 0.017 0.006 -0.017
H 1.948 1.200 -1.522 0.026 0.001 -0.018
H -0.141 2.024 -0.287 -0.082 0.194 -0.210
H -1.731 1.462 -2.139 0.047 -0.001 0.011
H -1.533 -0.245 -1.773 -0.020 -0.016 -0.010
H -4.337 0.455 0.025 -0.001 0.000 -0.006
H 0.204 1.355 1.889 0.022 0.030 0.214
H 0.917 -0.353 3.557 0.012 -0.052 -0.002
H 1.214 -3.268 0.454 0.018 -0.055 0.028
H 0.525 -1.575 -1.217 -0.097 0.401 0.054